Computed positions (Å), a relaxed molecule. Atoms in the order of the SMILES, hydrogens last

## CSNC(=O)Nc1ccc(C#N)cc1

Bonds of each atom but hydrogen, with their lengths:
C1: S2 1.803, H15 1.089, H16 1.086, H17 1.087
S2: C1 1.803, N3 1.675
N3: S2 1.675, C4 1.392, H18 1.007
C4: N3 1.392, O5 1.213, N6 1.368
O5: C4 1.213
N6: C4 1.368, C7 1.396, H19 1.009
C7: N6 1.396, C8 1.400, C14 1.397
C8: C7 1.400, C9 1.381, H20 1.083
C9: C8 1.381, C10 1.397, H21 1.079
C10: C9 1.397, C11 1.431, C13 1.396
C11: C10 1.431, N12 1.158
N12: C11 1.158
C13: C10 1.396, C14 1.388, H22 1.079
C14: C7 1.397, C13 1.388, H23 1.076

Angles: C1–S2–N3 102°, S2–N3–C4 127°, N3–C4–O5 120°, N3–C4–N6 114°, O5–C4–N6 126°, C4–N6–C7 128°, N6–C7–C8 117°, N6–C7–C14 124°, C8–C7–C14 120°, C7–C8–C9 121°, C8–C9–C10 120°, C9–C10–C11 120°, C9–C10–C13 120°, C11–C10–C13 120°, C10–C11–N12 180°, C10–C13–C14 121°, C7–C14–C13 119°

atom x y z
C1 -0.724 3.916 1.118
S2 0.477 3.719 -0.212
N3 -0.382 2.825 -1.338
C4 -0.548 1.443 -1.366
O5 -1.301 0.933 -2.169
N6 0.205 0.777 -0.438
C7 0.269 -0.601 -0.225
C8 1.172 -1.047 0.747
C9 1.293 -2.393 1.033
C10 0.507 -3.322 0.347
C11 0.624 -4.718 0.641
N12 0.723 -5.846 0.885
C13 -0.393 -2.878 -0.623
C14 -0.518 -1.527 -0.915
H15 -0.215 4.472 1.904
H16 -1.035 2.949 1.503
H17 -1.584 4.484 0.774
H18 -0.959 3.300 -2.013
H19 0.827 1.353 0.109
H20 1.782 -0.328 1.279
H21 1.990 -2.731 1.784
H22 -1.000 -3.596 -1.153
H23 -1.209 -1.187 -1.666